Enthalpies of homolysis of Fc1nc(Br)co1 (computed, isolated molecules, 298.15 K, ±0.4 kcal/mol)

| bond | radicals formed | enthalpy of homolysis (kcal/mol) |
| --- | --- | --- |
| C-F | [F] + Brc1co[c]n1 | 131.3 |
| C-Br | Fc1n[c]co1 + [Br] | 85.2 |
| C-H | Fc1nc(Br)[c]o1 + [H] | 124.0 |